**Calculated conformers (isolated molecules, atoms numbered as in the SMILES, hydrogens last, machine-learned potential, ±0.4 kJ/mol)**

C#CC1=C[C@@H]([S@](C)=O)C1:

conformer,shape,relative energy (kJ/mol)
1,C4-C5-S6-C7 -74°,0.0
2,C4-C5-S6-C7 41°,3.0

17
C#CC1=C[C@@H]([S@](C)=O)C1 conformer 1, 0.0 kJ/mol
C -1.3957 -0.6755 -3.8360
C -0.8829 -0.5390 -2.7510
C -0.2973 -0.4303 -1.4679
C 0.2823 0.5722 -0.7782
C 0.5564 -0.2856 0.4320
S -0.4128 0.1180 1.9005
C 0.4927 1.6142 2.3111
O -0.0593 -0.8850 2.9322
C -0.0901 -1.4563 -0.3687
H -1.8479 -0.7839 -4.7906
H 0.4800 1.6096 -1.0039
H 1.5896 -0.4274 0.7524
H 1.5385 1.3541 2.4664
H 0.3792 2.3437 1.5110
H 0.0637 2.0018 3.2314
H -0.9962 -1.8700 0.0725
H 0.5998 -2.2606 -0.6132

17
C#CC1=C[C@@H]([S@](C)=O)C1 conformer 2, 3.0 kJ/mol
C -2.7414 0.5211 2.4262
C -1.7660 0.5817 1.7162
C -0.6544 0.6707 0.8461
C 0.6576 0.3813 0.9560
C 0.9709 0.8286 -0.4459
S 1.6485 -0.3876 -1.6058
C 0.6202 -1.7901 -1.1579
O 3.0113 -0.7046 -1.1136
C -0.5446 1.1698 -0.5855
H -3.5902 0.4643 3.0618
H 1.2744 -0.0147 1.7475
H 1.6519 1.6747 -0.5399
H 0.8269 -2.0601 -0.1255
H 0.9144 -2.5976 -1.8232
H -0.4334 -1.5578 -1.3000
H -1.0916 0.5923 -1.3302
H -0.7544 2.2280 -0.7262

C#C[C@@H]1C=C(C2CCC2)C1:

conformer,shape,relative energy (kJ/mol)
1,C4-C5-C6-C7 132°,0.0
2,C4-C5-C6-C7 -2°,0.2
3,C4-C5-C6-C7 7°,0.6

C#C[C@@H]1C=C([C@@H]2CO2)C1:

conformer,shape,relative energy (kJ/mol)
1,C4-C5-C6-C7 -152°,0.0
2,C4-C5-C6-C7 67°,4.6

17
C#C[C@@H]1C=C([C@@H]2CO2)C1 conformer 1, 0.0 kJ/mol
C -2.5719 1.4737 -2.1781
C -1.6630 1.5173 -1.3866
C -0.5621 1.5464 -0.4350
C 0.7314 0.8702 -0.8609
C 0.6954 -0.0343 0.1277
C 1.5763 -1.1278 0.5413
C 1.0377 -2.3021 1.2338
O 1.7364 -1.2947 1.9597
C -0.6087 0.4678 0.7080
H -3.3723 1.4407 -2.8742
H -0.4248 2.5584 -0.0533
H 1.4110 1.0714 -1.6762
H 2.4936 -1.2452 -0.0237
H -0.0257 -2.3522 1.4318
H 1.5546 -3.2487 1.1450
H -1.4547 -0.2116 0.6233
H -0.5533 0.8708 1.7176

17
C#C[C@@H]1C=C([C@@H]2CO2)C1 conformer 2, 4.6 kJ/mol
C 2.4591 1.7573 -2.3535
C 1.9502 1.3857 -1.3251
C 1.3198 0.9243 -0.0971
C 0.8859 -0.5332 -0.0509
C -0.4096 -0.2393 0.1203
C -1.6147 -1.0553 0.3113
C -1.8012 -1.8462 1.5352
O -1.4143 -2.4680 0.3116
C -0.2064 1.2603 0.0657
H 2.9065 2.0821 -3.2594
H 1.9104 1.2364 0.7648
H 1.4390 -1.4559 -0.1360
H -2.5056 -0.7306 -0.2159
H -2.8029 -2.0804 1.8718
H -1.0277 -1.8113 2.2915
H -0.4560 1.8159 0.9691
H -0.6325 1.7581 -0.8034

C#C[C@@H]1C=C([C@H]2CO2)C1:

conformer,shape,relative energy (kJ/mol)
1,C4-C5-C6-C7 -67°,0.0
2,C4-C5-C6-C7 28°,4.1

17
C#C[C@@H]1C=C([C@H]2CO2)C1 conformer 1, 0.0 kJ/mol
C -1.5542 1.5422 -2.8435
C -1.5895 1.0398 -1.7475
C -1.6018 0.4373 -0.4227
C -0.5199 0.8954 0.5439
C 0.0312 -0.3204 0.6507
C 1.1769 -0.8488 1.4006
C 2.5457 -0.4325 1.0683
O 1.8758 0.0936 2.2127
C -0.9382 -0.9824 -0.3060
H -1.5285 1.9867 -3.8071
H -2.6098 0.4663 -0.0085
H -0.2976 1.8590 0.9762
H 1.0466 -1.8239 1.8583
H 2.6843 0.2719 0.2583
H 3.3726 -1.0959 1.2863
H -1.5854 -1.7485 0.1200
H -0.5083 -1.3398 -1.2398

17
C#C[C@@H]1C=C([C@H]2CO2)C1 conformer 2, 4.1 kJ/mol
C -0.3089 2.1513 3.1134
C -0.6456 1.4032 2.2294
C -1.0304 0.5028 1.1532
C -0.0309 -0.5756 0.7661
C 0.1068 -0.1341 -0.4913
C 0.8587 -0.6070 -1.6632
C 1.1642 -2.0251 -1.8356
O 0.1196 -1.4155 -2.5955
C -0.8346 1.0390 -0.3105
H -0.0166 2.8099 3.8928
H -2.0370 0.1214 1.3253
H 0.3941 -1.3942 1.3288
H 1.5032 0.1181 -2.1482
H 0.8276 -2.7260 -1.0825
H 2.0350 -2.3168 -2.4079
H -1.7344 1.0255 -0.9234
H -0.3711 2.0230 -0.3509